Acidities (calculated, gas phase, 298.15 K, ±0.02 eV):

CC(=O)NCSCO:

ion formed,atom,deprotonation enthalpy (eV)
CC(=O)[N-]CSCO,N,14.957
CC(=O)NCSC[O-],O,15.093
[CH2-]C(=O)NCSCO,C,15.661

CC(=O)NCSCS(C)(=O)=O:

ion formed,atom,deprotonation enthalpy (eV)
CC(=O)NCS[CH-]S(C)(=O)=O,C,14.907
CC(=O)[N-]CSCS(C)(=O)=O,N,14.988
[CH2-]S(=O)(=O)CSCNC(C)=O,C,15.327
[CH2-]C(=O)NCSCS(C)(=O)=O,C,15.653

CC(=O)NCSCc1ccccc1:

ion formed,atom,deprotonation enthalpy (eV)
CC(=O)[N-]CSCc1ccccc1,N,15.201
[CH2-]C(=O)NCSCc1ccccc1,C,15.929

CC(=O)NCSCc1ccncc1:

ion formed,atom,deprotonation enthalpy (eV)
CC(=O)[N-]CSCc1ccncc1,N,15.044
[CH2-]C(=O)NCSCc1ccncc1,C,15.741

CC(=O)OCSCC#N:

ion formed,atom,deprotonation enthalpy (eV)
CC(=O)OCS[CH-]C#N,C,15.231
[CH2-]C(=O)OCSCC#N,C,15.459

CC(=O)OCSCC(=O)O:

ion formed,atom,deprotonation enthalpy (eV)
CC(=O)OCSCC(=O)[O-],O,14.564
CC(=O)OCS[CH-]C(=O)O,C,15.234
[CH2-]C(=O)OCSCC(=O)O,C,15.359